Conformers of C=C[C@@H](OC/C=C\[S@@](C)=O)C(F)F (computed, gas phase, atoms numbered as in the SMILES, hydrogens last, from a machine-learned potential, ±0.004 eV)

conformer,shape,energy above the lowest (eV)
1,C1-C2-C3-O4 -7°; C2-C3-O4-C5 -85°; C3-O4-C5-C6 177°; O4-C5-C6-C7 -161°; C6-C7-S8-C9 -120°,0.000
2,C1-C2-C3-O4 124°; C2-C3-O4-C5 -70°; C3-O4-C5-C6 178°; O4-C5-C6-C7 -6°; C6-C7-S8-C9 88°,0.025
3,C1-C2-C3-O4 125°; C2-C3-O4-C5 -72°; C3-O4-C5-C6 167°; O4-C5-C6-C7 -35°; C6-C7-S8-C9 100°,0.033
4,C1-C2-C3-O4 -6°; C2-C3-O4-C5 -151°; C3-O4-C5-C6 168°; O4-C5-C6-C7 -91°; C6-C7-S8-C9 101°,0.041
5,C1-C2-C3-O4 120°; C2-C3-O4-C5 -73°; C3-O4-C5-C6 -175°; O4-C5-C6-C7 -118°; C6-C7-S8-C9 123°,0.056